## Reaction enthalpies from bond strengths (calculated, gas phase, 298.15 K, bond dissociation enthalpies in kJ/mol, ±2 kJ/mol)

CSCNCC#N + C (methane) → CCNCSC + C#N (hydrogen cyanide); broken C-C in CSCNCC#N 470, C-H in C (methane) 438; formed C-C in CCNCSC 348, C-H in C#N (hydrogen cyanide) 528; ΔH 908 - 876 = 32 kJ/mol

O=[N+]([O-])CSCF + C (methane) → CCSC[N+](=O)[O-] + F (hydrogen fluoride); broken C-F in O=[N+]([O-])CSCF 442, C-H in C (methane) 438; formed C-C in CCSC[N+](=O)[O-] 354, F-H in F (hydrogen fluoride) 570; ΔH 880 - 924 = -44 kJ/mol

COC(=O)C=CCF + Cl (hydrogen chloride) → COC(=O)C=CCl + CF (fluoromethane); broken C-C in COC(=O)C=CCF 435, Cl-H in Cl (hydrogen chloride) 431; formed C-Cl in COC(=O)C=CCl 401, C-H in CF (fluoromethane) 423; ΔH 866 - 824 = 42 kJ/mol

O=C(C1CC1)[N+](=O)[O-] + ClCl (chlorine) → O=C(C1CC1Cl)[N+](=O)[O-] + Cl (hydrogen chloride); broken C-H in O=C(C1CC1)[N+](=O)[O-] 460, Cl-Cl in ClCl (chlorine) 242; formed C-Cl in O=C(C1CC1Cl)[N+](=O)[O-] 379, H-Cl in Cl (hydrogen chloride) 431; ΔH 702 - 810 = -108 kJ/mol